Conformers (calculated, isolated molecules, atoms numbered as in the SMILES, hydrogens last, from a machine-learned potential, ±0.1 kcal/mol)

COC(=O)[C@@H]1CCSC1:

conformer: shape | relative energy (kcal/mol)
1: C1-O2-C3-O4 2°; O2-C3-C5-C6 172° | 0.00
2: C1-O2-C3-O4 -1°; O2-C3-C5-C6 -86° | 0.49
3: C1-O2-C3-O4 1°; O2-C3-C5-C6 -159° | 0.51
4: C1-O2-C3-O4 0°; O2-C3-C5-C6 -25° | 0.88

COC(=O)[C@@H]1CCS[C@@H]1S(=O)(=O)c1ncsn1:

1: C1-O2-C3-O4 8°; O2-C3-C5-C6 -172°; S8-C9-S10-O11 -58°; C9-S10-C13-N14 42° | 0.00
2: C1-O2-C3-O4 -4°; O2-C3-C5-C6 -1°; S8-C9-S10-O11 49°; C9-S10-C13-N14 -53° | 0.06
3: C1-O2-C3-O4 8°; O2-C3-C5-C6 -173°; S8-C9-S10-O11 -55°; C9-S10-C13-N14 -147° | 0.45
4: C1-O2-C3-O4 -5°; O2-C3-C5-C6 -14°; S8-C9-S10-O11 39°; C9-S10-C13-N14 136° | 0.73
5: C1-O2-C3-O4 4°; O2-C3-C5-C6 163°; S8-C9-S10-O11 35°; C9-S10-C13-N14 -44° | 1.01